## Isomers (computed, isolated molecules, 298.15 K)

### C15H16F2N2O5 (±1.4 kJ/mol)

| isomer | enthalpy above the lowest of these (kJ/mol) |
| --- | --- |
| O=C(O)c1ccccc1NC(=O)[C@@H]1ON[C@@]2(C(F)F)CCC[C@@]12O | 0 |
| O=C(O)c1ccccc1NC(=O)[C@@H]1ON[C@]2(C(F)F)CCC[C@@]12O | 59 |
| O=C(O)c1ccccc1NC(=O)[C@@H]1ON[C@@]2(C(F)F)CCC[C@]12O | 72 |
| O=C(O)c1ccccc1NC(=O)[C@@H]1ON[C@]2(C(F)F)CCC[C@]12O | 13 |

### C8H11NOS (±2 kJ/mol)

| isomer | enthalpy above the lowest of these (kJ/mol) |
| --- | --- |
| CC(=O)c1csc(C(C)C)n1 | 0 |
| CCOc1nsc2c1CCC2 | 61 |
| C#CC(=C)N1CC(S)(OC)C1 | 393 |

### C9H9NO (±0.9 kJ/mol)

| isomer | enthalpy above the lowest of these (kJ/mol) |
| --- | --- |
| C=C(O)/C=C\c1ccncc1 | 21 |
| C=C(O)/C=C/c1ccncc1 | 0 |

### C8H14O3 (±0.9 kJ/mol)

| isomer | enthalpy above the lowest of these (kJ/mol) |
| --- | --- |
| CC(C)[C@@H](O)/C=C/C(=O)CO | 0 |
| CC(C)[C@@H](O)/C=C\C(=O)CO | 5 |

### C10H10S (±2 kJ/mol)

| isomer | enthalpy above the lowest of these (kJ/mol) |
| --- | --- |
| C#CCc1ccc(C(=C)C)s1 | 144 |
| SCC=C=Cc1ccccc1 | 69 |
| C=C(C)CC#Cc1cccs1 | 136 |
| C#C/C=C\S[C@@H](C#CC)C=C | 362 |
| C=CCCC#Cc1cccs1 | 150 |
| c1c2c(cc3c1CCS3)CC2 | 0 |

### C10H12S (±0.9 kJ/mol)

| isomer | enthalpy above the lowest of these (kJ/mol) |
| --- | --- |
| C(=C\C1CCC1)/c1cccs1 | 0 |
| C(=C/C1CCC1)/c1cccs1 | 9 |